Conformers of CC[C@@]12CCCC[C@@]1([C@@H](O)c1ccncn1)OCC2, computed (isolated molecules, atoms numbered as in the SMILES, hydrogens last, ±0.1 kcal/mol)

conformer: shape, ΔE (kcal/mol)
1: C1-C2-C3-C4 57°; C7-C8-C9-O10 -72°; C8-C9-O10-H34 116°; C8-C9-C11-C12 65°; C2 on C3 axial; C19 on C3 equatorial; C9 on C8 axial; O17 on C8 equatorial; hydrogen bond O10-H···N16 1.90 Å, 0.00
2: C1-C2-C3-C4 57°; C7-C8-C9-O10 69°; C8-C9-O10-H34 36°; C8-C9-C11-C12 -92°; C2 on C3 axial; C19 on C3 equatorial; C9 on C8 axial; O17 on C8 equatorial; hydrogen bond O10-H···O17 2.02 Å, 1.59
3: C1-C2-C3-C4 178°; C7-C8-C9-O10 -69°; C8-C9-O10-H34 114°; C8-C9-C11-C12 67°; C2 on C3 axial; C19 on C3 equatorial; C9 on C8 axial; O17 on C8 equatorial; hydrogen bond O10-H···N16 1.91 Å, 2.52
4: C1-C2-C3-C4 58°; C7-C8-C9-O10 64°; C8-C9-O10-H34 63°; C8-C9-C11-C12 107°; C2 on C3 axial; C19 on C3 equatorial; C9 on C8 axial; O17 on C8 equatorial, 3.04